# Geometry (computed, gas phase, Å, at the energy minimum)

21
C7H11NO2
C -1.960 0.784 0.454
C 2.429 -0.574 -0.666
H -3.202 0.991 -1.247
O -1.278 1.939 0.315
O -1.515 -0.190 1.005
H 1.474 -0.099 1.274
H 0.099 1.428 1.766
H -3.829 1.777 0.193
N 0.891 1.228 -0.196
C 1.996 -2.011 -0.777
H 2.451 -0.103 -1.650
H 0.369 2.944 0.843
H 2.702 -2.676 -1.259
C 1.548 0.228 0.231
H 0.087 -1.873 0.135
H -3.891 -0.002 0.058
C -3.317 0.889 -0.170
C 0.832 -2.495 -0.345
H 3.450 -0.545 -0.272
H 0.595 -3.542 -0.472
C 0.070 1.902 0.781
SMILES: C=CC/C=N/COC(C)=O